**Computed bond dissociation enthalpy by substituent (gas phase, 298.15 K, machine-learned potential, ±3 kJ/mol)**

substituent	molecule	product	bond dissociation enthalpy (kJ/mol)
dimethylamino	CN(C)c1cccc(S(=O)(=O)NCC(F)(F)F)c1	CN(C)c1cccc(S(=O)(=O)N[CH]C(F)(F)F)c1 + [H]	398.0
methylthio	CSc1cccc(S(=O)(=O)NCC(F)(F)F)c1	CSc1cccc(S(=O)(=O)N[CH]C(F)(F)F)c1 + [H]	398.6
methoxy	COc1cccc(S(=O)(=O)NCC(F)(F)F)c1	COc1cccc(S(=O)(=O)N[CH]C(F)(F)F)c1 + [H]	399.2
hydroxymethyl	O=S(=O)(NCC(F)(F)F)c1cccc(CO)c1	O=S(=O)(N[CH]C(F)(F)F)c1cccc(CO)c1 + [H]	399.3
H	O=S(=O)(NCC(F)(F)F)c1ccccc1	O=S(=O)(N[CH]C(F)(F)F)c1ccccc1 + [H]	400.0
mercapto	O=S(=O)(NCC(F)(F)F)c1cccc(S)c1	O=S(=O)(N[CH]C(F)(F)F)c1cccc(S)c1 + [H]	400.1
chloro	O=S(=O)(NCC(F)(F)F)c1cccc(Cl)c1	O=S(=O)(N[CH]C(F)(F)F)c1cccc(Cl)c1 + [H]	401.0
formyl	O=Cc1cccc(S(=O)(=O)NCC(F)(F)F)c1	O=Cc1cccc(S(=O)(=O)N[CH]C(F)(F)F)c1 + [H]	401.2